A distorted molecule, calculated forces (eV/Å, ±0.009) and positions (Å). Atoms in the order of the SMILES, hydrogens last

# CC#C[C@H](CN)C[S@@](C)=O

Energy above the relaxed shape: 7.89 eV

Forces:
C1 -0.47 5.68 -3.19
C2 -5.60 8.43 3.58
C3 12.52 -14.35 -9.65
C4 -11.08 6.81 6.97
C5 -4.39 2.53 -7.09
N6 2.49 -5.17 2.59
C7 -0.89 3.99 1.82
S8 11.81 -16.71 9.63
C9 -0.56 3.31 -1.09
O10 -12.07 15.77 -11.17
H11 -0.32 -0.77 1.05
H12 -0.14 -6.58 1.95
H13 1.62 0.76 0.15
H14 2.24 -0.68 1.84
H15 -0.27 0.13 1.12
H16 0.47 1.03 -0.24
H17 0.16 -0.67 0.39
H18 1.04 1.63 1.68
H19 1.51 -1.52 -2.28
H20 0.32 -1.14 -0.02
H21 1.11 1.63 0.71
H22 1.02 -1.43 1.81
H23 -0.53 -2.71 -0.53

Positions:
C1 2.56 -1.56 -2.25
C2 1.70 -0.74 -1.43
C3 0.97 0.33 -0.93
C4 0.17 1.03 -0.29
C5 0.91 2.08 0.80
N6 1.64 1.38 1.61
C7 -0.87 0.06 0.70
S8 -2.07 -0.81 -0.30
C9 -3.17 -1.55 1.00
O10 -2.75 0.06 -0.93
H11 2.37 -1.47 -3.35
H12 2.57 -2.40 -1.79
H13 3.54 -1.21 -2.14
H14 -0.67 1.56 -1.02
H15 0.11 2.73 1.08
H16 1.47 2.61 0.04
H17 2.26 0.87 0.99
H18 2.25 1.80 2.22
H19 -1.53 0.82 1.48
H20 -0.22 -0.39 1.41
H21 -3.94 -2.28 0.57
H22 -2.43 -1.97 1.57
H23 -3.44 -0.48 1.46

Bond to hydrogen, length, relaxed length, force on H away from its neighbour:
C1–H11 1.12 1.09 -1.04
C1–H12 0.96 1.09 6.71
C1–H13 1.05 1.09 1.79
C4–H14 1.23 1.10 -2.91
C5–H15 1.07 1.09 0.57
C5–H16 1.08 1.09 0.92
N6–H17 1.01 1.01 0.20
N6–H18 0.96 1.01 2.44
C7–H19 1.27 1.09 -3.09
C7–H20 1.06 1.09 0.67
C9–H21 1.14 1.09 -2.05
C9–H22 1.02 1.09 2.33
C9–H23 1.20 1.09 -2.51